Calculated bond dissociation enthalpies of COc1ccc(O)cc1 (gas phase, 298.15 K, machine-learned potential, ±2 kJ/mol)

bond	radicals formed	bond dissociation enthalpy (kJ/mol)
C-O	[CH3] + [O]c1ccc(O)cc1	254
C-O	C[O] + Oc1cc[c]cc1	423
C-O	COc1cc[c]cc1 + [OH]	463
C-H	[CH2]Oc1ccc(O)cc1 + [H]	407
C-H	COc1[c]cc(O)cc1 + [H]	471
C-H	COc1c[c]c(O)cc1 + [H]	473
O-H	COc1ccc([O])cc1 + [H]	347